Geometry and vibrations (computed, gas phase, Å, at the energy minimum)

O=C(O)[C@H]1O[C@H]1[C@H]1CO1, C5H6O4:

Frequencies (harmonic, cm-1): 61, 102, 188, 206, 264, 290, 441, 510, 617, 640, 655, 748, 776, 851, 882, 922, 945, 987, 1041, 1107, 1139, 1145, 1173, 1178, 1254, 1278, 1309, 1368, 1420, 1425, 1490, 1528, 1831, 3121, 3129, 3157, 3175, 3233, 3639
Zero-point energy: 294.4 kJ/mol
Entropy at 298.15 K (vibrations below 60 cm^-1 counted as 60): 371.2 J/(mol K)
Rotational constants (GHz): 3.275, 1.285, 1.091

15
O=C(O)[C@H]1O[C@H]1[C@H]1CO1 C5H6O4
H 1.197 -1.502 -2.533
H -0.377 -1.333 1.074
C 0.074 -0.108 -1.240
O 0.022 -1.451 -0.768
H 2.075 -0.973 -0.998
O 1.034 0.569 0.933
C -1.368 0.179 1.644
O -1.149 -1.131 1.627
H -0.657 0.130 -2.004
C -0.293 1.081 1.095
C 1.151 -1.048 -1.554
O -2.364 0.664 2.107
H 0.675 1.891 -0.680
C 0.329 0.963 -0.234
H -0.349 2.070 1.530

O=C(O)[C@H]1O[C@H]1[C@@H]1CO1, C5H6O4:

Frequencies (harmonic, cm-1): 49, 74, 145, 198, 274, 303, 408, 441, 518, 614, 666, 778, 807, 862, 885, 913, 942, 990, 1070, 1106, 1141, 1160, 1166, 1180, 1207, 1271, 1280, 1318, 1353, 1454, 1508, 1542, 1831, 3115, 3135, 3175, 3187, 3214, 3772
Zero-point energy: 293.4 kJ/mol
Entropy at 298.15 K (vibrations below 60 cm^-1 counted as 60): 379.1 J/(mol K)
Rotational constants (GHz): 3.129, 1.075, 0.970

15
O=C(O)[C@H]1O[C@H]1[C@@H]1CO1 C5H6O4
H -1.257 -1.295 0.663
O -1.554 0.158 -0.857
O -0.188 2.785 1.192
H 0.481 3.462 1.027
H 0.191 -3.062 -0.357
O 0.507 2.146 -0.847
H -1.951 1.059 1.028
C -0.192 1.980 0.114
O 1.372 -1.604 0.641
H 1.169 -0.154 -0.913
C -0.746 -0.532 0.085
C -1.165 0.863 0.311
C 0.956 -2.314 -0.527
H 1.754 -2.588 -1.204
C 0.624 -0.902 -0.355

O=C(O)[C@H]1O[C@@H]1[C@@H]1CO1, C5H6O4:

Frequencies (harmonic, cm-1): 81, 98, 135, 192, 215, 313, 456, 500, 634, 660, 696, 724, 808, 855, 898, 924, 931, 981, 1066, 1097, 1127, 1146, 1171, 1176, 1217, 1251, 1284, 1323, 1397, 1432, 1488, 1527, 1855, 3126, 3137, 3150, 3203, 3228, 3692
Zero-point energy: 294.3 kJ/mol
Entropy at 298.15 K (vibrations below 60 cm^-1 counted as 60): 373.8 J/(mol K)
Rotational constants (GHz): 4.729, 0.922, 0.843

15
O=C(O)[C@H]1O[C@@H]1[C@@H]1CO1 C5H6O4
C -0.561 -0.056 -1.438
O 0.703 -0.708 0.589
C 0.410 0.678 0.820
H -1.409 -0.527 0.527
H -0.075 -1.151 -3.289
C -0.503 -0.172 0.047
C 0.256 -0.924 -2.285
H 0.242 -0.811 2.549
H 1.035 1.382 0.289
H 0.914 -1.637 -1.807
O -0.042 -0.033 3.053
O -0.142 2.149 2.596
O 0.609 0.446 -2.062
H -1.494 0.339 -1.826
C 0.058 1.026 2.236

O=C(O)[C@H]1O[C@H]1O, C3H4O4:

Frequencies (harmonic, cm-1): 81, 218, 264, 393, 475, 518, 616, 627, 682, 791, 818, 872, 951, 1072, 1145, 1158, 1185, 1277, 1333, 1351, 1457, 1502, 1802, 3183, 3194, 3680, 3770
Zero-point energy: 205.8 kJ/mol
Entropy at 298.15 K (vibrations below 60 cm^-1 counted as 60): 330.3 J/(mol K)
Rotational constants (GHz): 5.239, 2.188, 1.832

11
O=C(O)[C@H]1O[C@H]1O C3H4O4
O -2.035 0.705 -0.642
H 1.579 0.145 1.803
H -0.978 0.094 1.518
C -0.851 0.080 -0.670
C -0.319 -0.155 0.698
H -2.288 0.870 -1.559
H 1.557 -0.125 -0.994
C 1.154 -0.145 0.853
O 2.011 0.105 -0.169
O -0.277 -0.214 -1.691
O 0.448 -1.360 0.853

O=C(O)[C@H]1O[C@@H]1O, C3H4O4:

Frequencies (harmonic, cm-1): 58, 182, 210, 270, 371, 443, 549, 612, 658, 758, 863, 927, 951, 1083, 1125, 1155, 1188, 1240, 1308, 1329, 1424, 1514, 1833, 3155, 3192, 3773, 3838
Zero-point energy: 203.4 kJ/mol
Entropy at 298.15 K (vibrations below 60 cm^-1 counted as 60): 342.4 J/(mol K)
Rotational constants (GHz): 6.319, 1.694, 1.546

11
O=C(O)[C@H]1O[C@@H]1O C3H4O4
C -0.507 -0.161 -0.115
H -0.298 2.953 -0.779
O 1.048 -1.147 1.413
C 0.337 -1.255 0.453
O 0.218 -2.381 -0.274
H 0.807 -3.031 0.129
O -0.382 2.047 -1.084
H -1.205 -0.428 -0.896
C 0.002 1.206 -0.072
H 0.966 1.404 0.383
O -0.985 0.793 0.841

O=C(O)[C@H]1O[C@@H]1Oc1ccccc1, C9H8O4:

Frequencies (harmonic, cm-1): 40, 43, 62, 98, 161, 222, 252, 317, 367, 419, 457, 512, 572, 590, 618, 642, 660, 703, 760, 773, 822, 839, 865, 912, 929, 981, 982, 1001, 1018, 1046, 1085, 1103, 1152, 1158, 1173, 1183, 1196, 1253, 1275, 1325, 1329, 1360, 1402, 1488, 1494, 1535, 1642, 1653, 1835, 3152, 3188, 3192, 3195, 3206, 3212, 3216, 3769
Zero-point energy: 415.3 kJ/mol
Entropy at 298.15 K (vibrations below 60 cm^-1 counted as 60): 440.3 J/(mol K)
Rotational constants (GHz): 2.811, 0.344, 0.321

21
O=C(O)[C@H]1O[C@@H]1Oc1ccccc1 C9H8O4
C 1.029 -0.579 -0.502
C -1.612 0.021 0.009
C -0.784 1.735 1.502
H 0.744 -1.467 0.052
C -2.075 1.958 1.958
C 2.168 -0.601 -1.414
C -2.901 0.251 0.484
O 0.745 0.612 0.115
H -4.143 1.389 1.811
H -3.721 -0.325 0.078
O 0.818 -0.661 -1.889
C -3.139 1.214 1.453
H 4.705 -2.476 -1.675
O 2.467 -2.971 -1.552
C 2.944 -1.871 -1.547
O 4.262 -1.618 -1.629
H 2.692 0.323 -1.611
H -1.440 -0.708 -0.770
H 0.056 2.297 1.884
H -2.250 2.712 2.712
C -0.562 0.765 0.532